Enthalpies of isomers of C8H16BN3O3, computed (isolated molecules, 298.15 K, from a machine-learned potential, ±0.03 eV)

| isomer | enthalpy above the lowest of these (eV) |
| --- | --- |
| N#C[C@]1(NB(O)O)CCCC[C@H]1CNO | 0.000 |
| CN[C@H]1NN(C=O)[C@@H]2CCC[C@]12B(O)O | 0.010 |
| C#C[C@H]1CC[C@H](B(O)O)[C@@H](NO)[C@@H]1NN | 3.251 |